Computed electron affinities of radicals (gas phase, 298.15 K, machine-learned potential, ±1.9 kJ/mol):

radical,anion,electron affinity (kJ/mol)
[C]#CCC(CCl)N=O,[C-]#CCC(CCl)N=O,336
O=C([S])CC(=O)CCl,O=C([S-])CC(=O)CCl,329
O=C(S)[CH]C(=O)CCl,O=C(S)[CH-]C(=O)CCl,329
O=C(S)CC(=O)[CH]Cl,O=C(S)CC(=O)[CH-]Cl,245
[O]NCc1ccccn1,[O-]NCc1ccccn1,78
O[N]Cc1ccccn1,O[N-]Cc1ccccn1,58
[O]C(=O)N1CC1Cl,O=C([O-])N1CC1Cl,384
[O]CC(Cl)CO,[O-]CC(Cl)CO,286
[O-][O+]=C[C](F)F,[O-][O+]=C[C-](F)F,188